Calculated positions (Å) and forces (eV/Å, ±0.009), distorted molecules. Atoms in the order of the SMILES, hydrogens last

## NC/N=C/C=C/[C@H]1CO1

Energy above the relaxed shape: 5.374 eV

N1: at (-0.463, -0.467, -4.284); force (-1.290, -6.385, 1.960)
C2: at (-0.152, -1.335, -3.017); force (-9.478, 4.227, -0.155)
N3: at (-0.789, -0.614, -1.719); force (-0.123, -2.192, -3.907)
C4: at (0.012, -0.570, -0.770); force (-3.043, 4.066, 2.000)
C5: at (-0.372, 0.305, 0.414); force (-1.792, -3.555, -4.004)
C6: at (0.587, 0.473, 1.250); force (-3.868, 1.512, 6.771)
C7: at (-0.058, 1.013, 2.738); force (4.876, -3.100, -2.338)
C8: at (0.680, 0.678, 4.075); force (7.506, -3.908, -14.645)
O9: at (0.898, 1.813, 3.226); force (1.206, 2.846, 2.462)
H10: at (-1.450, -0.484, -4.199); force (-1.193, 0.236, -0.674)
H11: at (-0.235, 0.446, -4.376); force (1.702, 3.284, 0.783)
H12: at (0.768, -1.409, -2.963); force (8.845, -0.788, 0.965)
H13: at (-0.667, -2.296, -2.942); force (0.032, 0.292, -1.143)
H14: at (1.003, -0.627, -0.845); force (4.227, -1.418, -0.436)
H15: at (-1.477, 0.405, 0.457); force (1.040, 0.792, 0.491)
H16: at (1.472, -0.057, 1.310); force (1.891, -0.388, -0.254)
H17: at (-1.037, 1.312, 2.769); force (-2.342, 0.756, -0.206)
H18: at (0.260, 0.835, 4.832); force (-5.890, 2.124, 11.292)
H19: at (1.577, -0.090, 3.905); force (-2.308, 1.599, 1.037)

## C=C(/C=C/[S@](C)=O)c1ccc(N)cc1

Energy above the relaxed shape: 1.719 eV

C1: at (-2.612, -1.519, -0.266); force (3.066, 0.484, 0.817)
C2: at (-1.392, -0.903, -0.493); force (-0.241, -0.415, 2.944)
C3: at (-0.995, -0.439, -1.796); force (-1.697, -0.568, 1.964)
C4: at (0.077, 0.189, -2.130); force (2.064, 0.523, -1.441)
S5: at (0.379, 0.591, -3.834); force (-2.160, 0.591, -0.495)
C6: at (0.497, 2.362, -3.501); force (3.352, 0.809, -0.879)
O7: at (-0.940, 0.427, -4.581); force (1.666, -0.030, 0.847)
C8: at (-0.434, -0.647, 0.696); force (-0.971, -4.424, -0.123)
C9: at (0.015, -1.776, 1.514); force (-3.667, 0.490, -3.808)
C10: at (0.732, -1.598, 2.621); force (2.302, -0.607, 2.096)
C11: at (1.243, -0.357, 2.967); force (-0.828, 2.182, -1.850)
N12: at (2.128, -0.135, 4.029); force (-0.705, 1.857, -3.548)
C13: at (0.814, 0.756, 2.076); force (3.958, -0.889, 6.473)
C14: at (-0.029, 0.574, 1.103); force (-2.106, 2.881, -4.901)
H15: at (-3.224, -1.682, -1.088); force (-1.223, -0.340, -1.263)
H16: at (-2.841, -2.006, 0.690); force (0.007, 0.612, -0.399)
H17: at (-1.736, -0.526, -2.489); force (-1.851, -0.398, -2.232)
H18: at (0.905, 0.311, -1.497); force (1.041, 0.306, 0.817)
H19: at (0.678, 2.874, -4.515); force (0.078, -0.780, 1.568)
H20: at (-0.383, 2.775, -3.114); force (-1.476, 0.116, 0.690)
H21: at (1.376, 2.557, -2.739); force (-1.562, -0.341, -1.690)
H22: at (-0.438, -2.762, 1.236); force (0.840, 0.869, 0.333)
H23: at (1.072, -2.482, 3.158); force (-0.191, 0.124, 0.206)
H24: at (2.123, -0.827, 4.674); force (0.091, -1.982, 2.539)
H25: at (2.127, 0.821, 4.317); force (0.156, 0.049, 0.595)
H26: at (1.184, 1.712, 2.445); force (-0.236, 0.135, -0.604)
H27: at (-0.313, 1.460, 0.423); force (0.293, -1.252, 1.345)